Reaction enthalpies from bond strengths (calculated, gas phase, 298.15 K, bond dissociation enthalpies in kJ/mol, ±2 kJ/mol):

COC(=O)C(C)CCC#N + N → COC(=O)C(C)CCN + C#N; broken C-C in COC(=O)C(C)CCC#N 511, N-H in N 449; formed C-N in COC(=O)C(C)CCN 362, C-H in C#N 528; ΔH 960 - 890 = 70 kJ/mol

COC(=O)C(C)CCC(=O)O + CCl → COC(=O)CCC(C)C(=O)OC + Cl; broken O-H in COC(=O)C(C)CCC(=O)O 459, C-Cl in CCl 350; formed O-C in COC(=O)CCC(C)C(=O)OC 366, H-Cl in Cl 431; ΔH 809 - 797 = 12 kJ/mol

COC(=O)C(C)CCC(C)=O + Br → COC(=O)C(C)CBr + CC(C)=O; broken C-C in COC(=O)C(C)CCC(C)=O 360, Br-H in Br 365; formed C-Br in COC(=O)C(C)CBr 298, C-H in CC(C)=O 403; ΔH 725 - 701 = 24 kJ/mol

COC(=O)C(C)CCC(C)C + O → COC(=O)C(O)CCC(C)C + C; broken C-C in COC(=O)C(C)CCC(C)C 348, O-H in O 496; formed C-O in COC(=O)C(O)CCC(C)C 376, C-H in C 438; ΔH 844 - 814 = 30 kJ/mol

COC(=O)C(C)CCCl + Cl → COC(=O)C(CCl)CCCl + [H][H]; broken C-H in COC(=O)C(C)CCCl 428, Cl-H in Cl 431; formed C-Cl in COC(=O)C(CCl)CCCl 354, H-H in [H][H] 435; ΔH 859 - 789 = 70 kJ/mol